Reaction enthalpies from bond strengths (calculated, gas phase, 298.15 K, bond dissociation enthalpies in kJ/mol, ±2 kJ/mol)

[N-]=[N+]=Cc1ncccc1O + chloromethane, CCl -> Cc1ncccc1O + [N-]=[N+]=CCl
Broken: C-C in [N-]=[N+]=Cc1ncccc1O 420, C-Cl in chloromethane, CCl 350
Formed: C-C in Cc1ncccc1O 414, C-Cl in [N-]=[N+]=CCl 307
ΔH = 770 - 721 = 49 kJ/mol

3-silylpyridine, [SiH3]c1cccnc1 + chlorine, ClCl -> [SiH3]c1cnccc1Cl + hydrogen chloride, Cl
Broken: C-H in 3-silylpyridine, [SiH3]c1cccnc1 462, Cl-Cl in chlorine, ClCl 242
Formed: C-Cl in [SiH3]c1cnccc1Cl 401, H-Cl in hydrogen chloride, Cl 431
ΔH = 704 - 832 = -128 kJ/mol